Calculated geometry of NCN(N)[C@@]12CNCC[C@H]1CC[C@@H](C(N)=O)C2, C11H23N5O (isolated molecules, Å, at the energy minimum)

40
NCN(N)[C@@]12CNCC[C@H]1CC[C@@H](C(N)=O)C2 C11H23N5O
N 2.292 -1.322 -1.587
C 0.870 -1.001 -1.572
N 0.704 0.249 -0.861
N 1.273 1.267 -1.672
C -0.573 0.600 -0.193
C -1.666 1.114 -1.145
N -2.310 0.099 -1.965
C -2.939 -0.923 -1.138
C -1.982 -1.604 -0.163
C -1.178 -0.567 0.627
C -0.152 -1.152 1.591
C 0.319 -0.071 2.563
C 0.792 1.213 1.875
C 2.199 1.193 1.289
N 2.990 0.117 1.553
O 2.636 2.177 0.708
C -0.217 1.697 0.825
H 2.766 -0.530 -2.007
H 2.451 -2.114 -2.199
H 0.447 -0.938 -2.589
H 0.357 -1.792 -1.040
H 1.760 1.927 -1.075
H 0.568 1.755 -2.213
H -1.279 1.902 -1.794
H -2.447 1.584 -0.540
H -1.635 -0.326 -2.588
H -3.416 -1.656 -1.788
H -3.736 -0.428 -0.575
H -1.347 -2.302 -0.707
H -2.552 -2.207 0.550
H -1.929 -0.063 1.251
H 0.687 -1.575 1.033
H -0.606 -1.972 2.152
H 1.092 -0.448 3.234
H -0.529 0.195 3.199
H 0.860 1.995 2.637
H 3.833 0.092 1.003
H 2.543 -0.774 1.666
H -1.133 2.010 1.331
H 0.186 2.575 0.322

Rotational constants (GHz): 0.720, 0.422, 0.380